Computed positions (Å) and forces (meV/Å, ±9), distorted molecules. Atoms in the order of the SMILES, hydrogens last

C=Cc1cccc(-c2cccs2)c1

Energy above the relaxed shape: 372 meV

C1: at (2.695, -2.488, 1.067); force (917, -1037, 348)
C2: at (1.847, -1.916, 1.935); force (876, -253, -429)
C3: at (0.831, -0.946, 1.563); force (-1208, 622, 2719)
C4: at (0.026, -0.429, 2.653); force (532, -247, -1743)
C5: at (-0.987, 0.476, 2.385); force (350, -423, 948)
C6: at (-1.189, 0.863, 1.086); force (-1932, 1405, -802)
C7: at (-0.475, 0.365, 0.006); force (907, 189, 444)
C8: at (-0.693, 0.830, -1.353); force (-219, -378, -352)
C9: at (-1.663, 1.678, -1.799); force (709, 7, -1989)
C10: at (-1.642, 1.896, -3.220); force (2281, -1889, 415)
C11: at (-0.617, 1.161, -3.844); force (-1299, 534, 2028)
S12: at (0.251, 0.215, -2.674); force (-362, 556, -358)
C13: at (0.574, -0.508, 0.287); force (-700, -160, 232)
H14: at (2.682, -2.304, -0.008); force (-90, 15, 356)
H15: at (3.467, -3.226, 1.419); force (-914, 913, -372)
H16: at (1.966, -2.137, 2.998); force (-200, 44, -316)
H17: at (0.182, -0.749, 3.657); force (302, -320, 472)
H18: at (-1.604, 0.846, 3.215); force (269, -45, -596)
H19: at (-2.006, 1.584, 0.890); force (595, -487, 77)
H20: at (-2.342, 2.191, -1.200); force (-958, 563, 1067)
H21: at (-2.291, 2.526, -3.748); force (-782, 749, -544)
H22: at (-0.374, 1.116, -4.873); force (209, -49, -650)
H23: at (1.114, -0.944, -0.502); force (716, -308, -955)

CC(=O)[C@@H]1COC(=O)[C@H]1C(F)F

Energy above the relaxed shape: 4998 meV

C1: at (-0.539, -0.461, -2.519); force (5758, 4441, -3354)
C2: at (0.468, 0.115, -1.472); force (6211, -4933, -879)
O3: at (1.812, -0.103, -1.597); force (-6668, 1705, 95)
C4: at (-0.003, 0.449, -0.127); force (-1225, 2807, 559)
C5: at (0.609, 1.834, 0.282); force (-14578, -3008, 3414)
O6: at (0.485, 1.724, 1.762); force (994, 12939, -3374)
C7: at (0.457, 0.684, 2.277); force (-2193, -11983, 4585)
O8: at (0.287, 0.307, 3.461); force (914, 1700, -2309)
C9: at (0.379, -0.306, 1.134); force (-3684, -3043, -972)
C10: at (-0.683, -1.544, 1.332); force (2720, 4590, -261)
F11: at (-0.575, -2.294, 0.252); force (-800, -836, -550)
F12: at (-1.903, -1.047, 1.562); force (-1172, 226, -1189)
H13: at (-1.129, -1.195, -2.231); force (-2565, -3317, 1986)
H14: at (0.179, -0.864, -3.417); force (-2024, 1181, 2033)
H15: at (-1.142, 0.419, -2.831); force (198, -714, -251)
H16: at (-1.116, 0.538, -0.195); force (748, 266, 308)
H17: at (1.453, 2.033, 0.114); force (12208, 2386, -2794)
H18: at (-0.131, 2.603, -0.047); force (1039, -211, 586)
H19: at (1.279, -0.675, 0.845); force (2975, -1701, 26)
H20: at (-0.459, -1.951, 2.228); force (1142, -2495, 2342)

Oc1cccc(COC(F)(F)F)c1

Energy above the relaxed shape: 4068 meV

O1: at (-3.049, -0.749, 1.773); force (971, 312, -1528)
C2: at (-2.196, -0.802, 0.635); force (3161, 831, 1924)
C3: at (-2.337, -1.623, -0.452); force (-2367, -2659, -2386)
C4: at (-1.317, -1.831, -1.574); force (-2791, 1792, 5465)
C5: at (-0.140, -1.133, -1.318); force (-970, -2209, -4525)
C6: at (0.084, -0.341, -0.233); force (579, 882, 531)
C7: at (1.447, 0.338, -0.290); force (-4376, -1340, 13386)
O8: at (1.190, 1.646, 0.340); force (-1925, 200, -1039)
C9: at (2.151, 2.471, 0.449); force (8156, -7705, -3227)
F10: at (3.215, 1.700, 1.217); force (-859, 406, -776)
F11: at (2.125, 3.462, 1.080); force (-2647, 7041, 3625)
F12: at (2.940, 2.726, -0.722); force (-2140, -383, 952)
C13: at (-0.874, -0.160, 0.764); force (-1410, -1778, -2080)
H14: at (-2.626, -0.150, 2.424); force (-396, -607, -803)
H15: at (-3.375, -2.242, -0.512); force (2578, 1531, 44)
H16: at (-1.677, -2.492, -2.336); force (675, 51, -518)
H17: at (0.485, -1.202, -2.244); force (430, 455, 1402)
H18: at (1.772, 0.382, -1.115); force (4120, 1352, -11574)
H19: at (2.224, -0.200, 0.331); force (-988, 729, -373)
H20: at (-0.607, 0.390, 1.600); force (198, 1099, 1501)

FC/C=C/C=C/C=C/c1ccc(Cl)cc1

Energy above the relaxed shape: 8261 meV

F1: at (4.943, -2.481, 3.125); force (2476, 3080, -1769)
C2: at (5.675, -1.142, 2.587); force (-14505, 1803, 10141)
C3: at (4.478, -0.302, 1.907); force (-1581, -2954, -1466)
C4: at (3.235, -0.829, 1.584); force (-443, -2112, 2227)
C5: at (2.151, -0.086, 0.939); force (5643, -866, 1576)
C6: at (1.057, -0.591, 0.581); force (-6967, -3966, 1424)
C7: at (-0.053, 0.101, 0.023); force (-4168, -7098, 730)
C8: at (-1.397, -0.300, -0.183); force (6926, -4834, 2544)
C9: at (-2.309, 0.229, -0.986); force (-5914, 3734, -3778)
C10: at (-3.561, -0.422, -1.180); force (-1207, 1004, -1822)
C11: at (-4.631, 0.148, -1.966); force (-1566, -4136, 1844)
C12: at (-4.388, 1.406, -2.278); force (-4799, 4058, -4278)
Cl13: at (-5.740, 2.174, -3.425); force (773, -668, 1060)
C14: at (-3.385, 2.289, -2.160); force (3749, -6833, 2920)
C15: at (-2.254, 1.507, -1.631); force (-4288, -266, 500)
H16: at (5.579, -0.489, 3.500); force (2162, -1326, -533)
H17: at (6.248, -1.207, 1.909); force (8878, -1929, -7943)
H18: at (4.693, 0.578, 1.317); force (588, 459, 517)
H19: at (2.827, -1.944, 1.962); force (1623, 3064, -873)
H20: at (2.344, 0.825, 0.592); force (1241, 3938, -1241)
H21: at (0.712, -1.455, 1.187); force (562, -398, -1080)
H22: at (0.079, 0.999, -0.134); force (1642, 8928, -2028)
H23: at (-1.581, -1.402, -0.037); force (198, 1078, 469)
H24: at (-3.779, -1.402, -0.903); force (293, -1556, 1003)
H25: at (-5.803, -0.438, -2.211); force (4208, 1965, 828)
H26: at (-3.159, 3.125, -2.649); force (63, 3392, -1619)
H27: at (-1.502, 2.108, -1.447); force (4414, 2438, 644)

C=C[C@@H](O/C=C\S)[S@@](C)=O

Energy above the relaxed shape: 1762 meV

C1: at (1.842, 0.595, -1.689); force (14, 593, 1474)
C2: at (1.195, -0.522, -1.409); force (855, -479, -4016)
C3: at (0.551, -0.946, -0.267); force (-2177, 296, 5077)
O4: at (0.557, 0.087, 0.788); force (685, 559, -3677)
C5: at (0.206, -0.195, 2.011); force (353, -5534, 764)
C6: at (-0.175, 0.673, 2.888); force (-1712, 1401, 4163)
S7: at (-0.430, 2.408, 2.609); force (21, -641, 514)
S8: at (-1.264, -1.528, -0.484); force (277, 3187, 847)
C9: at (-1.805, 0.192, -1.082); force (-2337, -6639, -7006)
O10: at (-1.268, -2.385, -1.643); force (-79, -1264, -1514)
H11: at (1.932, 1.279, -0.856); force (213, 410, -276)
H12: at (2.322, 0.805, -2.617); force (50, -29, -390)
H13: at (1.076, -1.268, -2.195); force (124, 33, -67)
H14: at (0.952, -1.836, 0.176); force (580, -653, 128)
H15: at (0.286, -1.348, 2.285); force (-195, 2462, -336)
H16: at (-0.456, 0.317, 3.958); force (659, 682, -2171)
H17: at (0.017, 2.289, 1.382); force (224, 310, -811)
H18: at (-1.160, 0.362, -2.029); force (-1178, -341, 1407)
H19: at (-1.649, 0.898, -0.471); force (874, 5103, 4958)
H20: at (-2.953, 0.035, -1.421); force (2749, 544, 931)

CS(=O)(=O)c1cccc(/C=C\CCO)c1

Energy above the relaxed shape: 646 meV

C1: at (2.935, 1.571, 1.281); force (-2321, -1912, 706)
S2: at (2.076, 1.617, -0.271); force (730, 6104, 1954)
O3: at (2.420, 0.484, -0.962); force (974, -4540, -2679)
O4: at (2.380, 2.923, -0.849); force (-527, -1238, 478)
C5: at (0.408, 1.581, 0.142); force (-1699, -831, 256)
C6: at (-0.392, 2.732, 0.132); force (4, -344, 365)
C7: at (-1.759, 2.618, 0.448); force (1682, -1247, -341)
C8: at (-2.288, 1.351, 0.651); force (-1888, 249, 117)
C9: at (-1.524, 0.186, 0.581); force (623, -30, 537)
C10: at (-2.093, -1.148, 0.780); force (-293, -487, -889)
C11: at (-1.839, -2.178, -0.051); force (1026, -188, 49)
C12: at (-0.933, -2.166, -1.296); force (-2854, 358, -462)
C13: at (0.311, -2.962, -1.209); force (821, -335, 927)
O14: at (1.289, -2.344, -0.399); force (-72, -826, 1068)
C15: at (-0.143, 0.294, 0.402); force (-836, 2779, -403)
H16: at (3.959, 1.569, 1.070); force (1523, 85, -330)
H17: at (2.615, 2.411, 1.857); force (2, 527, 365)
H18: at (2.632, 0.607, 1.810); force (486, 1235, -657)
H19: at (0.059, 3.688, -0.086); force (35, 22, -37)
H20: at (-2.355, 3.480, 0.498); force (-747, 907, 15)
H21: at (-3.403, 1.280, 0.819); force (1391, -87, -103)
H22: at (-2.828, -1.290, 1.556); force (-22, 36, 220)
H23: at (-2.242, -3.163, 0.204); force (-84, 343, -143)
H24: at (-0.746, -1.118, -1.612); force (23, -709, 72)
H25: at (-1.593, -2.649, -2.090); force (829, 613, 629)
H26: at (0.727, -3.123, -2.173); force (228, -167, -1082)
H27: at (0.150, -3.949, -0.765); force (-188, 168, -39)
H28: at (1.702, -1.630, -0.852); force (438, 803, -707)
H29: at (0.478, -0.541, 0.391); force (717, -1288, 113)